Computed conformers (gas phase, atoms numbered as in the SMILES, hydrogens last, machine-learned potential, ±0.4 kJ/mol):

**N#Cc1cc(/N=C\c2ccc(C(N)=O)nn2)ccc1S**

conformer,shape,relative energy (kJ/mol)
1,C4-C5-N6-C7 -63°; N6-C7-C8-C9 -31°; C10-C11-C12-N13 179°; C11-C12-N13-H25 180°; C18-C19-S20-H29 180°,0.0
2,C4-C5-N6-C7 -64°; N6-C7-C8-C9 -30°; C10-C11-C12-N13 -180°; C11-C12-N13-H25 -179°; C18-C19-S20-H29 180°,0.0
3,C4-C5-N6-C7 123°; N6-C7-C8-C9 -31°; C10-C11-C12-N13 180°; C11-C12-N13-H25 179°; C18-C19-S20-H29 -178°,0.1

**N#Cc1cc(/N=C/n2cncn2)ccn1**

conformer,shape,relative energy (kJ/mol)
1,C4-C5-N6-C7 -135°; N6-C7-N8-C9 1°,0.0
2,C4-C5-N6-C7 -130°; N6-C7-N8-C9 -176°,17.1

**N#Cc1cc(/N=N/[C@H]2CC[C@H]3CCCN[C@H]32)ncn1**

conformer,shape,relative energy (kJ/mol)
1,C4-C5-N6-N7 31°; N6-N7-C8-C9 108°; C10 on C11 axial; C8 on C16 equatorial,0.0
2,C4-C5-N6-N7 -33°; N6-N7-C8-C9 105°; C10 on C11 axial; C8 on C16 equatorial,1.6
3,C4-C5-N6-N7 -7°; N6-N7-C8-C9 108°; C10 on C11 axial; C8 on C16 equatorial,1.8

**N#Cc1cc(/N=N/[C@H]2CC[C@H]3CCCN[C@@H]32)ncn1**

conformer,shape,relative energy (kJ/mol)
1,C4-C5-N6-N7 35°; N6-N7-C8-C9 131°; C10 on C11 equatorial; C8 on C16 equatorial,0.0
2,C4-C5-N6-N7 39°; N6-N7-C8-C9 140°; C10 on C11 equatorial; C8 on C16 equatorial,0.2
3,C4-C5-N6-N7 -25°; N6-N7-C8-C9 133°; C10 on C11 equatorial; C8 on C16 equatorial,1.0
4,C4-C5-N6-N7 -141°; N6-N7-C8-C9 117°; C10 on C11 equatorial; C8 on C16 equatorial,4.4

**N#Cc1cc(NC(=O)Nc2cocn2)cnn1**

conformer,shape,relative energy (kJ/mol)
1,C4-C5-N6-C7 0°; C5-N6-C7-O8 0°; N6-C7-N9-C10 0°; C7-N9-C10-C11 -180°; hydrogen bond N6-H···N14 1.89 Å,0.0
2,C4-C5-N6-C7 179°; C5-N6-C7-O8 0°; N6-C7-N9-C10 0°; C7-N9-C10-C11 179°; hydrogen bond N6-H···N14 1.89 Å,4.5
3,C4-C5-N6-C7 1°; C5-N6-C7-O8 0°; N6-C7-N9-C10 180°; C7-N9-C10-C11 1°,6.9
4,C4-C5-N6-C7 180°; C5-N6-C7-O8 0°; N6-C7-N9-C10 -180°; C7-N9-C10-C11 -1°,11.7
5,C4-C5-N6-C7 -16°; C5-N6-C7-O8 159°; N6-C7-N9-C10 -178°; C7-N9-C10-C11 -3°,19.8

**N#Cc1cc(NC(N)=O)c(B(O)O)cc1B(O)OCN**

conformer,shape,relative energy (kJ/mol)
1,C4-C5-N6-C7 11°; C5-N6-C7-N8 179°; N6-C7-N8-H23 168°; C5-C10-B11-O12 -3°; C10-B11-O12-H25 179°; hydrogen bond N6-H···O12 1.89 Å; hydrogen bond O17-H···N20 1.96 Å,0.0
2,C4-C5-N6-C7 14°; C5-N6-C7-N8 178°; N6-C7-N8-H23 31°; C5-C10-B11-O12 176°; C10-B11-O12-H25 179°; hydrogen bond N6-H···O13 1.89 Å,6.1
3,C4-C5-N6-C7 -36°; C5-N6-C7-N8 -1°; N6-C7-N8-H23 -167°; C5-C10-B11-O12 10°; C10-B11-O12-H25 179°; hydrogen bond N6-H···O12 1.97 Å,6.8
4,C4-C5-N6-C7 -6°; C5-N6-C7-N8 -180°; N6-C7-N8-H23 -30°; C5-C10-B11-O12 -177°; C10-B11-O12-H25 -180°; hydrogen bond N6-H···O13 1.89 Å,26.6
5,C4-C5-N6-C7 111°; C5-N6-C7-N8 14°; N6-C7-N8-H23 -173°; C5-C10-B11-O12 -29°; C10-B11-O12-H25 9°,29.3